## Geometry (calculated, isolated molecules, Å, at the energy minimum)

42
C14H21F3N2O2
H -0.097 4.219 0.111
H 1.061 -1.846 1.330
C 0.943 -4.691 -0.642
C 0.879 -3.865 0.640
H 3.058 -4.446 -0.943
H -2.631 2.201 0.613
C -0.564 2.661 1.284
F -2.474 4.447 -0.823
H 2.963 -1.927 -0.127
C -0.378 -1.775 -0.236
O 0.175 2.263 -0.969
H 1.129 -2.628 -2.452
H 2.182 -4.869 -2.405
C -0.155 1.819 0.102
C 0.893 -2.363 0.380
F -4.293 3.909 0.184
H -1.216 -1.722 0.458
C 1.566 -0.463 -0.947
O -0.255 0.520 0.391
H 1.819 -0.189 -1.970
N -0.134 4.037 1.109
C -1.184 4.823 1.723
H 1.746 -4.118 1.257
H 2.871 -2.477 -2.474
H -0.126 2.232 2.185
C 1.981 -1.902 -0.605
C 0.045 -0.388 -0.704
C 2.030 -2.788 -1.851
H 2.058 0.255 -0.292
H 0.023 -4.566 -1.218
C 2.131 -4.266 -1.498
H -2.429 2.219 2.365
H -1.036 4.845 2.801
F -3.437 5.876 0.460
C -2.123 2.697 1.437
H -0.006 -4.131 1.222
H -0.503 -0.032 -1.573
C -3.152 4.579 0.345
H 1.012 -5.750 -0.391
N -2.465 4.125 1.476
H -0.696 -2.363 -1.098
H -1.209 5.840 1.346

Structure: O=C(O[C@@H]1C[C@H]2CCCC[C@H]2C1)[C@@H]1CN(C(F)(F)F)CN1

43
C15H23F2NO2
H 1.847 -0.283 -1.536
C 0.240 1.180 -1.296
O 0.116 -1.861 -2.042
C -1.392 -4.919 0.421
H 3.168 0.721 0.187
C -1.585 -4.003 1.631
C 1.256 0.166 -0.743
C -1.155 -3.957 -0.746
H 2.267 2.764 -0.812
H 1.794 0.613 1.287
C 1.436 4.743 0.830
H -0.383 5.670 0.128
H -0.962 -1.905 1.798
F -3.427 -3.285 -0.703
F -2.815 -4.775 -2.180
C 1.739 2.394 0.078
H -0.735 0.722 -1.453
O 0.593 -0.907 -0.037
H 1.565 5.445 1.655
H 1.478 3.005 2.113
H -1.350 3.613 -0.928
H 3.050 3.437 1.452
C 1.987 3.368 1.214
H -2.265 -2.856 -2.266
C 0.034 -1.841 -0.830
C 0.258 2.315 -0.281
N -0.646 -2.757 -0.101
H -2.240 -5.574 0.239
C -2.411 -3.648 -1.535
H -2.610 -3.640 1.663
H -0.632 4.389 1.299
C 2.104 0.928 0.289
H -0.430 -4.338 -1.466
H 0.375 -3.056 1.719
C -0.285 3.669 -0.695
H -1.363 -4.499 2.573
H 0.226 3.997 -1.606
H 2.018 5.134 -0.010
C -0.634 -2.843 1.358
H 0.590 1.546 -2.264
H -0.278 1.987 0.619
C -0.038 4.680 0.427
H -0.507 -5.540 0.553

Structure: O=C(OC1C[C@@H]2CCCC[C@H]2C1)N1CCC[C@H]1C(F)F

43
C15H23F2NO2
H -3.442 0.764 1.559
C 3.088 -0.096 -0.960
H -1.127 0.923 -1.501
N 2.926 0.675 0.265
C -2.239 -0.958 1.063
H 4.173 0.125 1.867
C -0.983 -0.275 1.623
C -1.598 0.690 -0.547
H -3.523 -2.143 -1.250
C 1.733 0.906 0.870
C -2.105 -0.750 -0.454
H 2.389 -0.931 -0.990
O 0.706 0.586 0.051
H 4.581 -1.545 -0.425
C -4.617 -0.409 -0.639
H -1.303 -1.403 -0.812
H -4.874 -1.855 0.932
H -1.137 0.133 2.621
C 2.790 0.751 -2.182
H -5.649 -0.314 1.259
C -3.374 -1.059 -1.241
H -5.501 -0.724 -1.194
H -3.249 -0.753 -2.282
C -3.519 -0.327 1.611
H 5.485 1.358 -0.589
C 5.233 0.475 -0.006
F 2.832 -0.042 -3.287
H 4.250 1.828 1.419
H 6.140 0.094 0.457
H -2.417 1.395 -0.402
O 1.607 1.358 1.987
F 3.736 1.713 -2.351
H -4.559 0.678 -0.737
C 4.166 0.820 1.024
H -0.153 -0.978 1.688
H -2.252 -2.024 1.303
H 1.817 1.234 -2.136
C -4.754 -0.771 0.836
C 4.547 -0.563 -0.896
H 4.989 -0.646 -1.886
H -3.613 -0.575 2.670
H -0.595 1.814 1.055
C -0.608 0.824 0.608

Structure: O=C(O[C@@H]1C[C@H]2CCCC[C@H]2C1)N1CCC[C@@H]1C(F)F

43
C15H23F2NO2
C 0.131 -1.896 3.131
C 0.811 -3.244 2.882
H -2.303 0.210 -1.795
N -0.423 -1.549 1.832
C 0.204 0.533 -2.768
C 0.065 -3.824 1.677
H 1.856 -3.072 2.631
C 1.247 3.209 -2.088
H -1.161 -2.710 0.238
H -0.159 2.922 0.604
H -0.857 -4.298 2.005
C -0.961 -1.956 4.179
O -0.743 0.631 2.383
H 0.566 -2.351 0.152
F -1.819 -2.983 3.925
H -1.536 -1.035 4.241
H -2.113 1.605 0.595
C -0.138 2.162 -0.174
C -1.377 1.253 -0.123
H 0.775 -3.885 3.759
H -1.142 2.082 -3.388
F -0.397 -2.206 5.391
H 0.438 -0.019 -1.854
O -1.029 -0.100 0.254
H 2.442 1.507 -1.498
C 2.171 2.040 -2.414
H 2.169 0.244 -3.618
C -1.926 1.203 -1.553
C -0.775 1.664 -2.448
H 0.747 1.550 0.001
H -0.279 -0.177 -3.444
C -0.731 -0.259 1.555
C -0.122 2.758 -1.589
H 3.102 2.417 -2.841
H 1.273 1.585 -4.313
H 0.656 -4.555 1.131
C -0.255 -2.599 0.829
H 0.828 -1.126 3.463
H -2.757 1.906 -1.632
H 1.108 3.802 -2.997
H -0.793 3.622 -1.593
C 1.496 1.067 -3.375
H 1.710 3.870 -1.352

Structure: O=C(O[C@H]1C[C@H]2CCCC[C@H]2C1)N1CCC[C@@H]1C(F)F

34
C14H17NO2
C -0.201 -3.108 -0.143
O 2.112 1.120 0.990
C 0.886 -2.583 -1.148
H 0.593 -2.288 -3.301
C -1.017 2.949 1.227
C 0.941 -1.066 -0.935
H -2.563 4.417 1.451
H -1.557 -1.447 0.056
H -1.631 -2.190 -2.267
C 0.357 2.713 1.244
H 0.778 -3.974 -2.812
H -1.016 -2.065 1.617
C 0.759 5.037 1.730
N -1.261 -3.751 -0.929
C -1.145 -3.168 -2.270
H -1.056 -4.740 -0.999
H -1.696 2.134 1.031
H -1.655 -3.788 -3.002
H 0.211 -3.828 0.562
C -0.613 5.274 1.716
C 0.357 -3.011 -2.521
H 1.446 5.848 1.924
C 0.929 1.363 0.993
H -0.990 6.269 1.902
H 0.226 -0.566 -1.596
H 1.857 -3.028 -0.937
C -0.703 -1.862 0.595
O -0.021 0.441 0.769
H 1.247 -1.121 1.203
H 1.924 -0.636 -1.106
C 1.244 3.759 1.495
C 0.452 -0.886 0.495
C -1.498 4.231 1.464
H 2.304 3.550 1.500

Structure: O=C(O[C@@H]1C[C@@H]2CCN[C@@H]2C1)c1ccccc1

34
C14H17NO2
C -0.958 -0.953 -2.090
C -2.575 -2.476 -1.349
C -0.946 0.915 -0.625
H -2.718 0.230 0.489
H -1.660 -3.766 -2.869
H 0.386 0.791 -2.348
H 4.832 0.549 1.554
H -3.617 -2.710 -1.144
C 2.734 0.940 1.362
H -1.317 1.048 -2.765
C 1.692 2.030 3.249
C 0.271 1.478 1.307
H -1.955 -3.036 -0.647
C -1.872 -0.193 -0.045
C 4.044 1.519 3.299
H -0.176 -1.473 -1.511
H 2.654 0.512 0.374
H -1.297 -0.796 0.660
C -2.234 -0.999 -1.280
C 2.913 2.053 3.910
H 4.995 1.537 3.813
H -0.526 -2.030 -3.791
C -2.183 -2.810 -2.815
O 0.318 0.952 0.075
H -3.066 -2.880 -3.449
C 3.953 0.963 2.027
C 1.601 1.475 1.974
H 2.984 2.485 4.897
N -1.329 -1.680 -3.290
H 0.800 2.438 3.702
H -2.982 -0.447 -1.860
O -0.738 1.906 1.813
C -0.637 0.529 -2.088
H -1.394 1.901 -0.538

Structure: O=C(O[C@@H]1C[C@@H]2CCN[C@H]2C1)c1ccccc1